Reaction energies (calculated, isolated molecules, 298.15 K, from a machine-learned potential, ±0.5 kcal/mol)

reaction: heat of reaction (kcal/mol)
- COCC1CC1CC#N + C (methane) -> CC1CC1CC#N + COC (dimethyl ether): 5.6
- CP(C)C1CC1 (dimethylphosphinocyclopropane) + [H][H] (hydrogen) -> CC(C)P(C)C: -35.5
- CP(C)C1CC1S + [H][H] (hydrogen) -> CC(S)CP(C)C: -35.5
- CP(C)C1CC1[SiH3] + [H][H] (hydrogen) -> CC([SiH3])CP(C)C: -31.3